Calculated proton affinities (isolated molecules, 298.15 K, ±0.03 eV):

**CC(=O)Nc1ccc(NC(C)=O)s1**

ion formed,atom,proton affinity (eV)
CC(=O)Nc1ccc(NC(C)=[OH+])s1,O,9.414

**COC(Oc1ccccc1)c1cnc(SC)cn1**

ion formed,atom,proton affinity (eV)
COC(Oc1ccccc1)c1cnc(SC)c[nH+]1,N,9.701
COC(Oc1ccccc1)c1c[nH+]c(SC)cn1,N,9.486
COC([OH+]c1ccccc1)c1cnc(SC)cn1,O,8.900
COC(Oc1ccccc1)c1cnc([SH+]C)cn1,S,8.483